Proton affinities of c1ccc(OCOCOc2ccccc2)cc1, calculated (isolated molecules, 298.15 K, ±0.03 eV)

| ion formed | atom | proton affinity (eV) |
| --- | --- | --- |
| c1ccc(OCOC[OH+]c2ccccc2)cc1 | O | 8.671 |
| c1ccc(OC[OH+]COc2ccccc2)cc1 | O | 8.445 |